## Interaction energies, computed (gas phase, molecules kept rigid in the shapes that they have in contact, zero with the same shapes far apart, ±0.1 kcal/mol)

### [Cl-] and Fc1ccccc1, Cl···C

distance (Å),interaction energy (kcal/mol)
3.02,-8.3
3.22,-10.8
3.42,-11.3
3.62,-11.0
3.82,-10.2
4.12,-8.8
4.42,-7.5
4.92,-5.7
5.42,-4.4
6.42,-2.7
7.42,-1.8
9.42,-1.0

### N#CC#[N+][O-] and C#C, N···C

distance (Å),interaction energy (kcal/mol)
2.81,-1.1
3.01,-2.7
3.21,-3.0
3.41,-2.8
3.61,-2.5
3.91,-1.9
4.21,-1.4
4.71,-0.9
5.21,-0.5
6.21,-0.2
7.21,-0.1
9.21,0.0

### CO[C@@H](C)CN and NC=O, N···H

distance (Å),interaction energy (kcal/mol)
1.61,-3.5
1.81,-7.0
2.01,-7.8
2.21,-7.4
2.41,-6.5
2.71,-5.1
3.01,-3.9
3.51,-2.5
4.01,-1.6
5.01,-0.8
6.01,-0.4
8.01,-0.2